## Acidities, calculated (isolated molecules, 298.15 K, ±0.6 kcal/mol)

### CC(=O)OCCc1cccc(C(C)=O)c1

ion formed: atom; deprotonation enthalpy (kcal/mol)
[CH2-]C(=O)c1cccc(CCOC(C)=O)c1: C; 357.3
[CH2-]C(=O)OCCc1cccc(C(C)=O)c1: C; 365.5

### CC(=O)OCCc1cccc(C(C)C)c1

[CH2-]C(=O)OCCc1cccc(C(C)C)c1: C; 366.3